# Conformers, calculated (gas phase, atoms numbered as in the SMILES, hydrogens last, machine-learned potential, ±0.4 kJ/mol)

## C=C(/C=C/CN)OC

conformer: shape | energy above the lowest (kJ/mol)
1: C1-C2-C3-C4 180°; C3-C4-C5-N6 0°; C4-C5-N6-H15 -59°; C1-C2-O7-C8 0° | 0.0
2: C1-C2-C3-C4 -180°; C3-C4-C5-N6 117°; C4-C5-N6-H15 -54°; C1-C2-O7-C8 0° | 0.3
3: C1-C2-C3-C4 -179°; C3-C4-C5-N6 7°; C4-C5-N6-H15 -175°; C1-C2-O7-C8 0° | 0.9
4: C1-C2-C3-C4 -179°; C3-C4-C5-N6 126°; C4-C5-N6-H15 177°; C1-C2-O7-C8 0° | 1.1

19
C=C(/C=C/CN)OC conformer 1, 0.0 kJ/mol
C -0.807 -2.066 0.716
C -0.727 -0.810 0.248
C 0.554 -0.123 0.088
C 0.688 1.123 -0.375
C 1.993 1.848 -0.540
N 3.213 1.146 -0.176
O -1.785 -0.046 -0.121
C -3.061 -0.641 0.001
H 0.105 -2.577 0.978
H -1.737 -2.593 0.845
H 1.423 -0.699 0.379
H -0.203 1.671 -0.657
H 2.085 2.167 -1.580
H 1.951 2.772 0.042
H 3.183 0.866 0.795
H 3.308 0.299 -0.722
H -3.774 0.100 -0.344
H -3.134 -1.537 -0.617
H -3.273 -0.901 1.039

19
C=C(/C=C/CN)OC conformer 2, 0.3 kJ/mol
C 0.621 0.260 -2.429
C 0.467 0.355 -1.098
C -0.671 -0.247 -0.406
C -0.881 -0.183 0.912
C -2.046 -0.831 1.596
N -1.683 -1.875 2.558
O 1.315 0.997 -0.256
C 2.442 1.609 -0.850
H -0.122 -0.278 -2.995
H 1.449 0.694 -2.964
H -1.375 -0.770 -1.042
H -0.165 0.340 1.536
H -2.709 -1.270 0.850
H -2.627 -0.080 2.135
H -1.086 -2.556 2.105
H -1.135 -1.476 3.310
H 3.001 2.065 -0.040
H 3.066 0.870 -1.356
H 2.138 2.375 -1.565

19
C=C(/C=C/CN)OC conformer 3, 0.9 kJ/mol
C -0.970 1.941 -0.984
C -0.229 1.125 -0.217
C -0.376 -0.327 -0.268
C 0.326 -1.176 0.488
C 0.187 -2.665 0.439
N -0.688 -3.109 -0.639
O 0.713 1.533 0.672
C 0.905 2.928 0.783
H -1.690 1.500 -1.654
H -0.887 3.015 -0.965
H -1.117 -0.704 -0.959
H 1.053 -0.783 1.188
H -0.244 -3.008 1.384
H 1.195 -3.098 0.392
H -0.815 -4.110 -0.593
H -0.260 -2.909 -1.534
H 1.686 3.068 1.523
H 1.221 3.356 -0.170
H -0.009 3.423 1.114

19
C=C(/C=C/CN)OC conformer 4, 1.1 kJ/mol
C 1.273 1.056 1.934
C 0.799 0.257 0.963
C -0.496 0.495 0.329
C -1.025 -0.277 -0.625
C -2.355 -0.018 -1.252
N -2.214 0.035 -2.708
O 1.437 -0.830 0.464
C 2.701 -1.126 1.021
H 0.674 1.895 2.249
H 2.223 0.902 2.417
H -1.037 1.363 0.688
H -0.476 -1.137 -0.988
H -2.794 0.886 -0.813
H -3.027 -0.848 -1.023
H -3.116 0.161 -3.146
H -1.643 0.828 -2.969
H 3.060 -2.008 0.503
H 3.398 -0.300 0.868
H 2.619 -1.334 2.089

## C=C(/C=C/CN)SC

1: C1-C2-C3-C4 168°; C3-C4-C5-N6 -121°; C4-C5-N6-H15 -174°; C1-C2-S7-C8 117° | 0.0
2: C1-C2-C3-C4 169°; C3-C4-C5-N6 117°; C4-C5-N6-H15 64°; C1-C2-S7-C8 115° | 0.3
3: C1-C2-C3-C4 169°; C3-C4-C5-N6 6°; C4-C5-N6-H15 -175°; C1-C2-S7-C8 115° | 0.7
4: C1-C2-C3-C4 -167°; C3-C4-C5-N6 122°; C4-C5-N6-H15 177°; C1-C2-S7-C8 -116° | 5.4
5: C1-C2-C3-C4 45°; C3-C4-C5-N6 -117°; C4-C5-N6-H15 53°; C1-C2-S7-C8 -136° | 5.7

19
C=C(/C=C/CN)SC conformer 1, 0.0 kJ/mol
C -1.818 0.392 -2.341
C -1.067 -0.182 -1.388
C -0.832 0.487 -0.107
C -0.303 -0.077 0.984
C -0.094 0.654 2.270
N 1.326 0.627 2.625
S -0.431 -1.812 -1.668
C 1.345 -1.479 -1.642
H -1.992 -0.097 -3.288
H -2.280 1.355 -2.167
H -1.140 1.529 -0.066
H 0.007 -1.115 0.959
H -0.636 0.142 3.067
H -0.513 1.663 2.187
H 1.469 1.031 3.540
H 1.854 1.187 1.969
H 1.657 -1.070 -0.686
H 1.612 -0.799 -2.447
H 1.836 -2.436 -1.801

19
C=C(/C=C/CN)SC conformer 2, 0.3 kJ/mol
C -1.221 2.537 0.623
C -0.569 1.365 0.685
C -0.324 0.571 -0.520
C 0.487 -0.490 -0.610
C 0.741 -1.237 -1.884
N 2.131 -1.193 -2.344
S 0.073 0.826 2.247
C -0.928 -0.655 2.511
H -1.562 2.922 -0.330
H -1.405 3.124 1.510
H -0.854 0.904 -1.408
H 1.033 -0.812 0.271
H 0.106 -0.837 -2.675
H 0.472 -2.287 -1.762
H 2.733 -1.651 -1.671
H 2.441 -0.231 -2.390
H -0.576 -1.102 3.438
H -0.800 -1.364 1.698
H -1.977 -0.390 2.612

19
C=C(/C=C/CN)SC conformer 3, 0.7 kJ/mol
C -2.449 -1.286 -0.333
C -1.192 -0.888 -0.581
C -0.376 -0.263 0.463
C 0.939 -0.034 0.380
C 1.769 0.574 1.467
N 1.019 0.762 2.703
S -0.499 -1.207 -2.182
C -0.288 0.485 -2.779
H -3.054 -1.746 -1.099
H -2.875 -1.163 0.655
H -0.904 0.024 1.364
H 1.468 -0.322 -0.522
H 2.121 1.554 1.135
H 2.667 -0.044 1.590
H 1.589 1.246 3.383
H 0.787 -0.137 3.104
H 0.348 1.060 -2.111
H -1.254 0.973 -2.883
H 0.186 0.412 -3.755

19
C=C(/C=C/CN)SC conformer 4, 5.4 kJ/mol
C 1.989 1.937 -1.191
C 1.413 0.853 -0.649
C 0.206 0.965 0.172
C -0.302 -0.000 0.945
C -1.525 0.160 1.787
N -2.527 -0.846 1.417
S 2.180 -0.728 -0.878
C 0.901 -1.562 -1.846
H 2.875 1.855 -1.801
H 1.577 2.922 -1.010
H -0.293 1.929 0.135
H 0.203 -0.961 0.986
H -1.956 1.147 1.621
H -1.237 0.102 2.844
H -3.334 -0.766 2.022
H -2.152 -1.774 1.567
H 0.773 -1.068 -2.805
H -0.044 -1.587 -1.310
H 1.253 -2.578 -2.008

## C=C(/C=C\CN)SC

1: C1-C2-C3-C4 49°; C3-C4-C5-N6 137°; C4-C5-N6-H15 174°; C1-C2-S7-C8 -136° | 0.0
2: C1-C2-C3-C4 -52°; C3-C4-C5-N6 -127°; C4-C5-N6-H15 -61°; C1-C2-S7-C8 136° | 0.8
3: C1-C2-C3-C4 -60°; C3-C4-C5-N6 115°; C4-C5-N6-H15 175°; C1-C2-S7-C8 138° | 2.2
4: C1-C2-C3-C4 -45°; C3-C4-C5-N6 94°; C4-C5-N6-H15 173°; C1-C2-S7-C8 135° | 2.8
5: C1-C2-C3-C4 52°; C3-C4-C5-N6 132°; C4-C5-N6-H15 -179°; C1-C2-S7-C8 -137° | 4.3

19
C=C(/C=C\CN)SC conformer 1, 0.0 kJ/mol
C 1.112 2.002 -0.093
C -0.117 1.486 -0.235
C -0.435 0.362 -1.126
C 0.225 -0.802 -1.196
C 1.388 -1.235 -0.361
N 1.191 -2.629 0.042
S -1.476 2.273 0.575
C -2.343 0.841 1.250
H 1.931 1.633 -0.696
H 1.300 2.816 0.591
H -1.306 0.500 -1.758
H -0.121 -1.547 -1.903
H 2.297 -1.197 -0.965
H 1.529 -0.543 0.474
H 2.007 -2.972 0.531
H 0.415 -2.694 0.687
H -3.231 1.228 1.744
H -1.724 0.324 1.978
H -2.642 0.157 0.460

19
C=C(/C=C\CN)SC conformer 2, 0.8 kJ/mol
C 0.736 -2.221 0.224
C 0.196 -1.361 -0.650
C 0.771 -0.045 -0.966
C 1.125 0.889 -0.073
C 0.949 0.835 1.416
N 0.257 2.000 1.972
S -1.209 -1.867 -1.596
C -2.244 -0.393 -1.481
H 1.676 -1.992 0.705
H 0.265 -3.169 0.437
H 0.881 0.175 -2.023
H 1.544 1.815 -0.456
H 0.396 -0.059 1.699
H 1.923 0.768 1.904
H 0.779 2.845 1.779
H -0.642 2.109 1.520
H -3.138 -0.603 -2.063
H -1.740 0.473 -1.900
H -2.526 -0.199 -0.449

19
C=C(/C=C\CN)SC conformer 3, 2.2 kJ/mol
C 0.603 -0.008 2.034
C 1.105 -0.195 0.808
C 0.906 0.746 -0.308
C -0.275 1.111 -0.822
C -1.618 0.613 -0.391
N -2.391 1.721 0.179
S 2.206 -1.548 0.526
C 1.598 -2.157 -1.060
H 0.050 0.892 2.267
H 0.767 -0.731 2.821
H 1.813 1.139 -0.754
H -0.282 1.837 -1.626
H -1.501 -0.239 0.283
H -2.159 0.268 -1.274
H -3.330 1.417 0.397
H -1.969 2.022 1.049
H 0.571 -2.503 -0.973
H 1.669 -1.391 -1.827
H 2.237 -2.995 -1.329

19
C=C(/C=C\CN)SC conformer 4, 2.8 kJ/mol
C 0.532 1.681 -0.894
C -0.574 0.952 -0.692
C -0.899 0.303 0.586
C -0.052 -0.402 1.348
C 1.387 -0.682 1.038
N 2.258 0.317 1.676
S -1.801 0.866 -1.963
C -2.163 -0.902 -1.961
H 1.228 1.849 -0.083
H 0.728 2.127 -1.859
H -1.930 0.397 0.909
H -0.435 -0.809 2.277
H 1.617 -1.705 1.355
H 1.547 -0.621 -0.038
H 3.228 0.047 1.563
H 2.082 0.343 2.672
H -2.946 -1.056 -2.700
H -1.284 -1.477 -2.244
H -2.522 -1.229 -0.989

## C=C(/C=C/CN)[N+](=O)[O-]

1: C1-C2-C3-C4 -34°; C3-C4-C5-N6 125°; C4-C5-N6-H16 175°; C1-C2-N7-O8 -180° | 0.0
2: C1-C2-C3-C4 36°; C3-C4-C5-N6 -1°; C4-C5-N6-H16 -60°; C1-C2-N7-O8 179° | 0.1
3: C1-C2-C3-C4 39°; C3-C4-C5-N6 -4°; C4-C5-N6-H16 173°; C1-C2-N7-O8 3° | 0.3
4: C1-C2-C3-C4 -175°; C3-C4-C5-N6 1°; C4-C5-N6-H16 -59°; C1-C2-N7-O8 37° | 3.8
5: C1-C2-C3-C4 -173°; C3-C4-C5-N6 118°; C4-C5-N6-H16 -53°; C1-C2-N7-O8 -142° | 3.8

17
C=C(/C=C/CN)[N+](=O)[O-] conformer 1, 0.0 kJ/mol
C 1.607 1.935 -0.386
C 1.413 0.650 -0.680
C 0.165 -0.106 -0.592
C -0.755 0.130 0.348
C -2.056 -0.600 0.431
N -2.201 -1.183 1.764
N 2.585 -0.123 -1.154
O 2.394 -1.301 -1.423
O 3.660 0.446 -1.249
H 2.589 2.373 -0.460
H 0.770 2.540 -0.076
H 0.011 -0.885 -1.326
H -0.566 0.857 1.130
H -2.115 -1.325 -0.388
H -2.873 0.111 0.295
H -3.112 -1.606 1.868
H -1.516 -1.915 1.897

17
C=C(/C=C/CN)[N+](=O)[O-] conformer 2, 0.1 kJ/mol
C 2.123 1.330 -0.022
C 1.430 0.327 -0.559
C 0.158 -0.227 -0.097
C -0.802 0.529 0.440
C -2.103 0.010 0.984
N -2.347 -1.417 0.905
N 2.006 -0.329 -1.757
O 1.373 -1.264 -2.229
O 3.063 0.089 -2.201
H 3.042 1.666 -0.472
H 1.761 1.802 0.878
H 0.019 -1.291 -0.216
H -0.662 1.605 0.492
H -2.920 0.524 0.474
H -2.181 0.313 2.031
H -2.326 -1.733 -0.055
H -1.634 -1.933 1.403

17
C=C(/C=C/CN)[N+](=O)[O-] conformer 3, 0.3 kJ/mol
C -0.822 2.428 -0.168
C -0.061 1.472 -0.696
C 0.285 0.178 -0.109
C -0.597 -0.543 0.586
C -0.289 -1.853 1.242
N 1.067 -2.302 0.965
N 0.522 1.729 -2.035
O 0.321 2.811 -2.563
O 1.173 0.821 -2.532
H -1.230 2.293 0.821
H -1.025 3.334 -0.715
H 1.294 -0.180 -0.245
H -1.620 -0.195 0.678
H -0.393 -1.732 2.323
H -1.063 -2.570 0.941
H 1.282 -3.122 1.514
H 1.156 -2.568 -0.008

17
C=C(/C=C/CN)[N+](=O)[O-] conformer 4, 3.8 kJ/mol
C 1.065 2.218 1.086
C 1.095 0.981 0.587
C -0.057 0.275 0.047
C -0.127 -0.987 -0.387
C -1.388 -1.645 -0.874
N -2.610 -0.864 -0.888
N 2.411 0.310 0.603
O 3.142 0.518 1.558
O 2.695 -0.393 -0.356
H 1.951 2.676 1.496
H 0.140 2.773 1.075
H -0.957 0.879 0.057
H 0.763 -1.602 -0.411
H -1.560 -2.537 -0.268
H -1.209 -2.015 -1.886
H -2.841 -0.535 0.040
H -2.512 -0.051 -1.480

## C=C(/C=C/CO)CCl

1: C1-C2-C3-C4 -178°; C3-C4-C5-O6 123°; C4-C5-O6-H15 -53°; C1-C2-C7-Cl8 -109° | 0.0
2: C1-C2-C3-C4 179°; C3-C4-C5-O6 -120°; C4-C5-O6-H15 57°; C1-C2-C7-Cl8 1° | 2.2
3: C1-C2-C3-C4 180°; C3-C4-C5-O6 -1°; C4-C5-O6-H15 179°; C1-C2-C7-Cl8 -109° | 2.4
4: C1-C2-C3-C4 179°; C3-C4-C5-O6 124°; C4-C5-O6-H15 169°; C1-C2-C7-Cl8 109° | 4.4
5: C1-C2-C3-C4 180°; C3-C4-C5-O6 -1°; C4-C5-O6-H15 -180°; C1-C2-C7-Cl8 0° | 5.4

17
C=C(/C=C/CO)CCl conformer 1, 0.0 kJ/mol
C 2.570 -0.311 -0.359
C 1.250 -0.541 -0.319
C 0.350 0.395 0.351
C -0.974 0.250 0.482
C -1.835 1.245 1.188
O -2.866 1.744 0.346
C 0.693 -1.779 -0.945
Cl -0.223 -1.408 -2.444
H 2.995 0.572 0.097
H 3.246 -0.998 -0.848
H 0.824 1.271 0.782
H -1.489 -0.595 0.039
H -2.352 0.779 2.025
H -1.220 2.059 1.583
H -2.455 2.067 -0.458
H -0.001 -2.292 -0.285
H 1.488 -2.458 -1.234

17
C=C(/C=C/CO)CCl conformer 2, 2.2 kJ/mol
C 1.502 -1.976 0.728
C 1.048 -0.735 0.519
C -0.322 -0.524 0.048
C -0.904 0.660 -0.186
C -2.307 0.792 -0.680
O -2.367 1.478 -1.925
C 1.865 0.506 0.737
Cl 3.531 0.208 1.280
H 0.856 -2.824 0.551
H 2.506 -2.163 1.074
H -0.901 -1.427 -0.114
H -0.363 1.589 -0.046
H -2.773 -0.195 -0.751
H -2.901 1.396 0.004
H -1.811 1.002 -2.545
H 1.402 1.137 1.492
H 1.938 1.077 -0.186

17
C=C(/C=C/CO)CCl conformer 3, 2.4 kJ/mol
C -0.328 0.812 -2.437
C 0.277 0.342 -1.336
C -0.465 0.165 -0.091
C 0.054 -0.298 1.050
C -0.716 -0.456 2.318
O -2.050 -0.021 2.134
C 1.739 0.032 -1.378
Cl 2.055 -1.738 -1.327
H -1.379 1.064 -2.427
H 0.213 0.951 -3.362
H -1.512 0.441 -0.111
H 1.091 -0.609 1.104
H -0.224 0.124 3.107
H -0.688 -1.508 2.623
H -2.520 -0.145 2.959
H 2.187 0.392 -2.298
H 2.266 0.455 -0.527

17
C=C(/C=C/CO)CCl conformer 4, 4.4 kJ/mol
C -1.237 -2.375 0.055
C -0.819 -1.164 -0.340
C 0.023 -0.344 0.527
C 0.506 0.866 0.224
C 1.354 1.659 1.157
O 2.572 1.970 0.488
C -1.186 -0.661 -1.699
Cl -2.396 0.665 -1.615
H -0.967 -2.766 1.027
H -1.853 -2.994 -0.581
H 0.266 -0.778 1.491
H 0.282 1.336 -0.726
H 0.831 2.580 1.432
H 1.541 1.086 2.068
H 3.045 2.618 1.012
H -1.636 -1.447 -2.295
H -0.327 -0.252 -2.224

## C=C(/C=C\CO)CCl

1: C1-C2-C3-C4 63°; C3-C4-C5-O6 118°; C4-C5-O6-H15 -62°; C1-C2-C7-Cl8 -112° | 0.0
2: C1-C2-C3-C4 172°; C3-C4-C5-O6 114°; C4-C5-O6-H15 -69°; C1-C2-C7-Cl8 116° | 1.3
3: C1-C2-C3-C4 -39°; C3-C4-C5-O6 89°; C4-C5-O6-H15 55°; C1-C2-C7-Cl8 117° | 2.4
4: C1-C2-C3-C4 39°; C3-C4-C5-O6 147°; C4-C5-O6-H15 178°; C1-C2-C7-Cl8 113° | 4.4
5: C1-C2-C3-C4 -60°; C3-C4-C5-O6 116°; C4-C5-O6-H15 -56°; C1-C2-C7-Cl8 114° | 5.1

17
C=C(/C=C\CO)CCl conformer 1, 0.0 kJ/mol
C 0.893 0.085 -1.753
C 0.934 -0.416 -0.516
C 0.862 0.416 0.701
C -0.174 1.184 1.055
C -1.480 1.280 0.332
O -2.540 0.840 1.173
C 1.063 -1.889 -0.297
Cl -0.455 -2.549 0.409
H 0.824 1.150 -1.921
H 0.942 -0.562 -2.619
H 1.708 0.341 1.376
H -0.122 1.725 1.992
H -1.455 0.709 -0.597
H -1.711 2.316 0.090
H -2.367 -0.081 1.383
H 1.848 -2.127 0.417
H 1.231 -2.423 -1.226

17
C=C(/C=C\CO)CCl conformer 2, 1.3 kJ/mol
C -1.128 -1.083 2.079
C -0.611 -0.600 0.938
C 0.558 0.282 1.010
C 1.362 0.791 0.062
C 1.344 0.629 -1.427
O 1.049 1.862 -2.069
C -1.278 -0.975 -0.347
Cl -1.972 0.458 -1.184
H -0.680 -0.852 3.035
H -2.001 -1.720 2.076
H 0.794 0.568 2.029
H 2.144 1.456 0.410
H 2.343 0.357 -1.765
H 0.662 -0.148 -1.763
H 0.130 2.060 -1.870
H -0.602 -1.444 -1.054
H -2.114 -1.640 -0.157

17
C=C(/C=C\CO)CCl conformer 3, 2.4 kJ/mol
C -0.159 -1.627 0.124
C 0.785 -0.716 -0.150
C 0.773 0.659 0.368
C -0.296 1.455 0.505
C -1.701 1.097 0.127
O -2.422 0.458 1.183
C 1.969 -1.088 -0.984
Cl 2.000 -0.148 -2.514
H -0.990 -1.398 0.775
H -0.093 -2.623 -0.292
H 1.744 1.068 0.627
H -0.135 2.449 0.907
H -1.700 0.384 -0.694
H -2.235 1.993 -0.198
H -2.393 1.030 1.952
H 1.950 -2.137 -1.258
H 2.903 -0.857 -0.478

17
C=C(/C=C\CO)CCl conformer 4, 4.4 kJ/mol
C 0.807 0.399 -1.468
C 1.107 0.111 -0.195
C 0.259 0.462 0.951
C -1.078 0.417 0.995
C -2.002 -0.009 -0.096
O -3.122 -0.625 0.529
C 2.382 -0.610 0.120
Cl 3.512 0.446 1.034
H -0.084 0.952 -1.727
H 1.469 0.113 -2.274
H 0.788 0.751 1.851
H -1.577 0.691 1.917
H -2.326 0.861 -0.678
H -1.498 -0.699 -0.777
H -3.747 -0.874 -0.153
H 2.209 -1.475 0.754
H 2.900 -0.911 -0.784